Bonds broken and formed (computed, isolated molecules, 298.15 K, bond dissociation enthalpies in kJ/mol, machine-learned potential, ±2 kJ/mol):

O=Cc1cc(O)n[nH]1 + N → NC(=O)c1cc(O)n[nH]1 + [H][H]; broken C-H in O=Cc1cc(O)n[nH]1 387, N-H in N 449; formed C-N in NC(=O)c1cc(O)n[nH]1 424, H-H in [H][H] 435; ΔH 836 - 859 = -23 kJ/mol

O=[N+]([O-])c1cc[nH]n1 + ClCl → O=[N+]([O-])c1cc(Cl)[nH]n1 + Cl; broken C-H in O=[N+]([O-])c1cc[nH]n1 503, Cl-Cl in ClCl 242; formed C-Cl in O=[N+]([O-])c1cc(Cl)[nH]n1 419, H-Cl in Cl 431; ΔH 745 - 850 = -105 kJ/mol

O=[N+]([O-])c1ccn[nH]1 + BrBr → O=[N+]([O-])c1[nH]ncc1Br + Br; broken C-H in O=[N+]([O-])c1ccn[nH]1 513, Br-Br in BrBr 192; formed C-Br in O=[N+]([O-])c1[nH]ncc1Br 359, H-Br in Br 365; ΔH 705 - 724 = -19 kJ/mol

OCc1cc(O)[nH]n1 + CCl → CO + OCc1cc(Cl)[nH]n1; broken O-C in OCc1cc(O)[nH]n1 485, C-Cl in CCl 350; formed O-C in CO 384, C-Cl in OCc1cc(Cl)[nH]n1 420; ΔH 835 - 804 = 31 kJ/mol